Reaction enthalpies from bond strengths (computed, gas phase, 298.15 K, bond dissociation enthalpies in kJ/mol, from a machine-learned potential, ±2 kJ/mol):

COC(=O)C(C)CCS + ClCl (chlorine) → CCl (chloromethane) + COC(=O)C(Cl)CCS: ΔH -74.4 kJ/mol
  broken: C-C in COC(=O)C(C)CCS 350.7, Cl-Cl in ClCl (chlorine) 242.0
  formed: C-Cl in CCl (chloromethane) 349.7, C-Cl in COC(=O)C(Cl)CCS 317.4

COC(=O)CCC(C)O + OO (hydrogen peroxide) → COC(=O)C(O)CC(C)O + O (water): ΔH -273.3 kJ/mol
  broken: C-H in COC(=O)CCC(C)O 397.7, O-O in OO (hydrogen peroxide) 209.5
  formed: C-O in COC(=O)C(O)CC(C)O 384.1, H-O in O (water) 496.4